## Bond strengths of C=C(C)C1NC(=O)NC1=O, calculated (isolated molecules, 298.15 K, from a machine-learned potential, ±0.5 kcal/mol)

| bond | radicals formed | bond dissociation enthalpy (kcal/mol) |
| --- | --- | --- |
| C-H | C=C(C)[C]1NC(=O)NC1=O + [H] (hydrogen atom) | 75.7 |
| C-C | C=[C]C + O=C1[CH]NC(=O)N1 | 84.8 |
| C-H | [CH2]C(=C)C1NC(=O)NC1=O + [H] (hydrogen atom) | 89.6 |
| C-C | C=[C]C1NC(=O)NC1=O + [CH3] (methyl radical) | 102.3 |
| N-H | C=C(C)C1[N]C(=O)NC1=O + [H] (hydrogen atom) | 108.3 |
| C-H | [CH]=C(C)C1NC(=O)NC1=O + [H] (hydrogen atom) | 112.7 |
| N-H | C=C(C)C1NC(=O)[N]C1=O + [H] (hydrogen atom) | 119.7 |